Geometry and vibrations (computed, isolated molecules, Å, at the energy minimum)

**CCS(=O)(=O)NCCc1ccccc1, C10H15NO2S**

29
CCS(=O)(=O)NCCc1ccccc1
C -3.25 1.14 -2.22
C -2.25 2.19 -1.77
S -0.64 1.51 -1.48
O -0.26 0.78 -2.66
O 0.18 2.55 -0.97
N -0.88 0.44 -0.26
C -0.77 -1.00 -0.51
C 0.68 -1.50 -0.55
C 1.40 -1.18 0.73
C 2.17 -0.02 0.84
C 2.79 0.31 2.04
C 2.65 -0.52 3.15
C 1.90 -1.69 3.05
C 1.28 -2.01 1.85
H -2.92 0.65 -3.13
H -3.39 0.39 -1.45
H -4.21 1.62 -2.41
H -2.54 2.67 -0.84
H -2.08 2.95 -2.53
H -0.40 0.75 0.56
H -1.26 -1.21 -1.46
H -1.32 -1.50 0.28
H 0.66 -2.58 -0.71
H 1.18 -1.05 -1.40
H 2.27 0.63 -0.02
H 3.37 1.21 2.11
H 3.14 -0.27 4.08
H 1.79 -2.34 3.90
H 0.69 -2.92 1.78

Frequencies (harmonic, cm-1): 27, 37, 40, 73, 110, 126, 175, 225, 250, 280, 321, 353, 357, 412, 417, 462, 488, 502, 535, 586, 611, 628, 713, 725, 765, 776, 784, 834, 864, 922, 940, 980, 991, 1001, 1008, 1019, 1041, 1050, 1066, 1088, 1109, 1125, 1173, 1175, 1201, 1210, 1234, 1261, 1272, 1325, 1332, 1362, 1372, 1380, 1392, 1415, 1457, 1465, 1487, 1487, 1496, 1505, 1516, 1534, 1631, 1654, 3050, 3053, 3058, 3071, 3111, 3125, 3128, 3133, 3147, 3165, 3174, 3186, 3196, 3208, 3548
Zero-point energy: 152.3 kcal/mol
Entropy at 298.15 K (vibrations below 60 cm^-1 counted as 60): 493.8 J/(mol K)
Rotational constants (GHz): 1.412, 0.333, 0.305

**C[Si](C)(C)[C@H]1CC[C@H](NC(=O)c2ncn[nH]2)SC1, C11H20N4OSSi**

38
C[Si](C)(C)[C@H]1CC[C@H](NC(=O)c2ncn[nH]2)SC1
C -1.61 1.94 -3.75
Si -1.99 2.10 -1.93
C -1.31 3.71 -1.28
C -3.84 2.05 -1.67
C -1.20 0.65 -1.01
C 0.31 0.54 -1.28
C 0.96 -0.69 -0.64
C 0.84 -0.69 0.88
N 1.49 -1.84 1.45
C 2.34 -1.74 2.49
O 2.74 -0.71 3.00
C 2.81 -3.06 2.99
N 2.47 -4.26 2.56
C 3.19 -5.07 3.38
N 3.93 -4.45 4.28
N 3.67 -3.16 4.01
S -0.90 -0.71 1.42
C -1.48 0.73 0.49
H -2.13 2.71 -4.32
H -1.91 0.97 -4.15
H -0.54 2.06 -3.96
H -1.74 4.55 -1.83
H -1.54 3.85 -0.23
H -0.22 3.77 -1.39
H -4.10 2.17 -0.62
H -4.25 1.10 -2.01
H -4.33 2.84 -2.24
H -1.68 -0.26 -1.39
H 0.80 1.44 -0.90
H 0.49 0.51 -2.35
H 0.50 -1.60 -1.03
H 2.02 -0.71 -0.89
H 1.33 0.19 1.30
H 1.21 -2.77 1.17
H 3.16 -6.15 3.31
H 4.09 -2.41 4.53
H -2.55 0.78 0.70
H -1.02 1.62 0.92

Frequencies (harmonic, cm-1): 19, 25, 28, 35, 84, 85, 107, 124, 148, 153, 162, 165, 178, 191, 200, 206, 224, 250, 274, 294, 333, 344, 404, 414, 426, 481, 562, 589, 626, 626, 674, 676, 688, 699, 699, 710, 718, 733, 768, 795, 799, 822, 858, 862, 866, 870, 886, 906, 958, 979, 996, 1026, 1052, 1085, 1111, 1121, 1130, 1158, 1166, 1197, 1236, 1242, 1280, 1282, 1290, 1291, 1297, 1297, 1308, 1319, 1344, 1355, 1384, 1395, 1423, 1459, 1460, 1461, 1465, 1472, 1473, 1478, 1482, 1493, 1509, 1553, 1606, 1746, 2994, 3010, 3024, 3026, 3026, 3027, 3032, 3069, 3073, 3087, 3095, 3107, 3108, 3110, 3110, 3111, 3113, 3279, 3583, 3659
Zero-point energy: 195.6 kcal/mol
Entropy at 298.15 K (vibrations below 60 cm^-1 counted as 60): 619.2 J/(mol K)
Rotational constants (GHz): 1.140, 0.117, 0.117

**C#CN1CN[C@H]2S[C@H](O)[C@H](C(C)C)[C@@H]21, C10H16N2OS**

30
C#CN1CN[C@H]2S[C@H](O)[C@H](C(C)C)[C@@H]21
C -0.63 -1.44 3.37
C -0.43 -0.59 2.54
N -0.25 0.36 1.60
C 0.07 1.75 2.10
N 1.23 2.24 1.35
C 1.07 1.50 0.11
S 2.43 1.26 -1.04
C 1.73 -0.39 -1.58
O 1.30 -0.37 -2.91
C 0.55 -0.80 -0.64
C -0.84 -0.81 -1.32
C -1.43 0.55 -1.66
C -1.83 -1.62 -0.48
C 0.76 0.09 0.57
H -0.83 -2.19 4.09
H 0.27 1.74 3.17
H -0.79 2.39 1.89
H 2.08 1.91 1.80
H 0.21 1.93 -0.41
H 2.56 -1.09 -1.47
H 2.05 -0.15 -3.47
H 0.74 -1.84 -0.35
H -0.69 -1.35 -2.26
H -2.34 0.41 -2.25
H -1.71 1.09 -0.76
H -0.74 1.16 -2.25
H -2.05 -1.11 0.46
H -1.44 -2.61 -0.24
H -2.76 -1.74 -1.03
H 1.68 -0.27 1.06

Frequencies (harmonic, cm-1): 19, 62, 103, 112, 141, 193, 202, 236, 244, 261, 306, 307, 333, 344, 373, 395, 403, 433, 450, 487, 531, 558, 622, 626, 649, 658, 766, 792, 840, 862, 907, 921, 936, 953, 980, 1018, 1050, 1065, 1091, 1103, 1116, 1138, 1150, 1183, 1213, 1224, 1248, 1253, 1265, 1292, 1309, 1340, 1348, 1362, 1375, 1379, 1396, 1410, 1412, 1426, 1438, 1458, 1496, 1509, 1518, 1525, 1526, 2185, 2954, 3032, 3035, 3041, 3059, 3064, 3073, 3103, 3105, 3121, 3122, 3129, 3134, 3472, 3480, 3839
Zero-point energy: 159.5 kcal/mol
Entropy at 298.15 K (vibrations below 60 cm^-1 counted as 60): 490.5 J/(mol K)
Rotational constants (GHz): 0.814, 0.588, 0.423